## Geometry and vibrations (computed, isolated molecules, Å, at the energy minimum)

### CC(=O)NC[Si](C)(C)c1nnns1, C6H12N4OSSi

Vibrational wavenumbers, cm⁻¹: 18, 41, 48, 60, 77, 91, 109, 142, 154, 161, 172, 192, 223, 269, 298, 341, 374, 454, 549, 559, 600, 612, 640, 665, 672, 699, 714, 723, 734, 778, 820, 847, 873, 921, 946, 996, 1010, 1060, 1088, 1114, 1241, 1273, 1278, 1296, 1300, 1312, 1377, 1407, 1436, 1452, 1455, 1465, 1468, 1481, 1494, 1559, 1732, 3031, 3035, 3047, 3057, 3107, 3113, 3120, 3121, 3126, 3142, 3145, 3609
Zero-point energy: 494 kJ/mol
Entropy at 298.15 K (vibrations below 60 cm^-1 counted as 60): 541.3 J/(mol K)
Rotational constants (GHz): 0.973, 0.413, 0.329

25
CC(=O)NC[Si](C)(C)c1nnns1 C6H12N4OSSi
C 1.380 -0.288 2.042
Si -0.323 -0.566 -1.070
H 1.026 1.570 3.119
C -1.360 -1.506 0.147
H 1.987 0.360 -1.097
H -2.386 -1.615 -0.207
H -0.939 -2.498 0.312
H 1.001 1.373 0.901
H 0.352 0.102 3.857
O 1.563 -1.496 2.059
S -2.389 1.642 -2.218
H 2.083 0.393 3.923
H 0.132 -2.351 -2.701
H 0.284 -0.766 -3.463
H -1.312 -1.454 -3.157
C 1.195 0.512 3.306
N -1.309 3.344 -0.843
C -1.082 1.165 -1.249
C 1.400 -0.243 -0.402
N 1.342 0.425 0.889
N -2.265 3.229 -1.676
H 1.922 -1.189 -0.254
N -0.616 2.203 -0.575
H -1.382 -0.995 1.110
C -0.303 -1.352 -2.755

### CC(C)(CNC(=O)c1c[nH]c(CN)c1)[C@H]1CCS[C@@H]1[N+](=O)[O-], C14H22N4O3S

Vibrational wavenumbers, cm⁻¹: 20, 27, 36, 42, 57, 68, 83, 104, 121, 143, 161, 171, 186, 204, 223, 250, 257, 266, 276, 283, 294, 299, 320, 348, 363, 395, 433, 465, 481, 508, 523, 548, 568, 580, 599, 636, 662, 687, 708, 709, 733, 763, 783, 802, 809, 847, 863, 871, 880, 901, 914, 930, 947, 956, 980, 985, 994, 1002, 1014, 1028, 1053, 1062, 1074, 1093, 1143, 1152, 1155, 1186, 1195, 1207, 1234, 1236, 1251, 1265, 1272, 1282, 1303, 1312, 1319, 1338, 1364, 1375, 1381, 1393, 1398, 1411, 1420, 1431, 1437, 1469, 1476, 1482, 1484, 1493, 1501, 1511, 1515, 1516, 1530, 1565, 1608, 1625, 1659, 1736, 3020, 3031, 3038, 3046, 3059, 3059, 3064, 3073, 3097, 3102, 3111, 3118, 3120, 3124, 3138, 3150, 3242, 3260, 3503, 3593, 3622, 3659
Zero-point energy: 964 kJ/mol
Entropy at 298.15 K (vibrations below 60 cm^-1 counted as 60): 652.5 J/(mol K)
Rotational constants (GHz): 0.474, 0.135, 0.118

44
CC(C)(CNC(=O)c1c[nH]c(CN)c1)[C@H]1CCS[C@@H]1[N+](=O)[O-] C14H22N4O3S
H -6.303 -1.425 1.019
C 3.819 0.148 1.257
H 3.121 -1.685 -0.750
H 2.307 1.145 -3.482
O -0.708 0.513 2.536
N -6.529 0.026 -0.438
H 2.664 2.436 -1.409
H 0.901 1.967 0.919
H 1.257 0.579 -1.036
C 2.302 0.389 -0.783
O 0.638 -1.116 -2.637
H 1.958 -1.689 1.164
C -4.450 -0.429 0.706
H -1.861 -1.088 -1.160
H -3.566 0.254 2.594
C -5.935 -0.415 0.827
C 2.652 -0.977 -1.425
H 1.472 -0.568 2.438
H 4.238 -0.784 0.871
C 3.250 1.035 -2.950
C -0.882 -0.159 1.532
C -3.450 -0.115 1.590
N -3.858 -0.864 -0.454
H -4.381 -1.066 -1.288
H 4.491 0.959 0.983
H 4.037 1.556 -3.491
N 1.359 -1.668 -1.825
H 3.816 0.080 2.345
O 1.104 -2.730 -1.269
H 4.137 1.520 -1.065
H -7.533 -0.080 -0.411
C 1.510 -0.713 1.357
H 2.573 2.556 0.913
H -0.093 -1.512 0.249
C -2.503 -0.831 -0.333
C 3.138 1.459 -1.497
S 3.695 -0.718 -2.858
C -2.211 -0.378 0.939
H -6.338 1.010 -0.584
H -6.205 0.196 1.692
C 1.915 1.758 1.259
C 2.397 0.397 0.757
N 0.154 -0.746 0.852
H 1.899 1.773 2.348